## Computed enthalpies of isomers (gas phase, 298.15 K, ±0.2 kcal/mol)

### C10H14N4O3S

| isomer | ΔH relative to the lowest isomer listed (kcal/mol) |
| --- | --- |
| N[C@@H]1CC[C@@H]2[C@H]1OCC[C@@H]2C(=O)Oc1nnsn1 | 0.0 |
| N[C@@H]1CC[C@H]2[C@@H]1OCC[C@@H]2C(=O)Oc1nnsn1 | 0.6 |
| N[C@@H]1CC[C@@H]2[C@H]1OCC[C@H]2C(=O)Oc1nnsn1 | 0.9 |
| N[C@@H]1CC[C@@H]2[C@@H]1OCC[C@@H]2C(=O)Oc1nnsn1 | 3.1 |

### C13H14O

| isomer | ΔH relative to the lowest isomer listed (kcal/mol) |
| --- | --- |
| C=C[C@@H]1CC[C@@H](c2ccccc2)C1=O | 0.0 |
| C=C[C@@H]1CC[C@H](c2ccccc2)C1=O | 0.3 |

### C10H11NO3S

| isomer | ΔH relative to the lowest isomer listed (kcal/mol) |
| --- | --- |
| C=C[C@@H](c1ccc([N+](=O)[O-])cc1)[S@@](C)=O | 0.0 |
| C=C[C@@H](c1ccc([N+](=O)[O-])cc1)[S@](C)=O | 0.3 |